# Proton affinities, calculated (gas phase, 298.15 K, ±0.5 kcal/mol)

## N#Cc1cccc(Br)c1S

ion formed	atom	proton affinity (kcal/mol)
[NH+]#Cc1cccc(Br)c1S	N	192.1
N#Cc1cccc(Br)c1[SH2+]	S	179.7

## CC(=O)C1CCCC(C2CC2)C1

ion formed	atom	proton affinity (kcal/mol)
CC(=[OH+])C1CCCC(C2CC2)C1	O	203.6